Computed positions (Å), relaxed molecules. Atoms in no particular order

atom x y z
H1 0.158 -4.207 -0.352
H2 0.279 -3.505 1.842
H3 0.169 2.277 1.428
H4 -1.449 -4.081 0.369
C5 0.415 -2.434 1.824
H6 1.352 1.867 -1.382
H7 -2.712 -1.786 0.255
H8 -0.812 0.303 1.024
H9 -1.263 -4.050 -1.383
C10 -0.814 -3.726 -0.444
C11 0.912 1.608 -0.429
O12 0.739 0.270 -0.322
C13 -0.011 -1.678 0.811
C14 -0.696 -2.211 -0.425
H15 1.479 4.401 1.050
H16 -2.559 -1.962 -1.495
H17 0.797 0.081 1.734
H18 -2.004 -0.486 -0.715
C19 0.605 2.540 0.476
C20 0.157 -0.189 0.890
C21 1.445 4.350 -1.031
C22 1.942 4.628 -2.093
H23 2.380 4.884 -3.025
C24 0.839 4.012 0.256
H25 -0.108 4.550 0.342
H26 -0.081 -1.902 -1.274
H27 0.914 -1.989 2.674
C28 -2.074 -1.567 -0.603

SMILES: C#CC/C=C/OCC(=C)C(C)C

---

atom x y z
H1 -1.141 -0.299 -1.526
H2 1.301 2.399 -0.804
H3 -2.531 1.019 0.661
C4 -0.536 0.412 -0.960
C5 -2.184 0.032 2.496
H6 -0.048 0.784 1.086
H7 -0.295 -1.644 1.642
H8 0.885 -1.347 0.546
H9 -3.590 -0.377 4.151
H10 3.648 2.372 -1.556
H11 -0.965 1.407 -1.095
H12 -2.616 -0.746 0.559
H13 -1.724 0.856 3.034
H14 -3.996 -1.209 2.563
H15 3.135 -1.624 -3.003
C16 0.879 0.403 -1.469
C17 1.413 -0.725 -2.094
H18 4.576 0.359 -2.661
C19 -3.263 -0.687 3.166
O20 -1.945 -1.240 3.118
C21 3.028 1.500 -1.706
C22 -0.624 0.037 0.519
C23 3.549 0.371 -2.327
N24 -0.114 -1.318 0.701
C25 -2.068 0.089 1.001
C26 2.738 -0.742 -2.520
H27 0.784 -1.593 -2.240
C28 1.704 1.514 -1.281

SMILES: N[C@@H](Cc1ccccc1)C[C@H]1CO1